Reaction enthalpies from bond strengths (calculated, gas phase, 298.15 K, bond dissociation enthalpies in kJ/mol, ±2 kJ/mol)

CC(=O)ON1CCC(C(=O)O)C1 + ClCl -> CC(=O)OCl + O=C(O)C1CCN(Cl)C1
Broken: O-N in CC(=O)ON1CCC(C(=O)O)C1 217, Cl-Cl in ClCl 242
Formed: O-Cl in CC(=O)OCl 197, N-Cl in O=C(O)C1CCN(Cl)C1 232
ΔH = 459 - 429 = 30 kJ/mol

O=NC(CF)CCF + [H][H] -> CCC(CF)N=O + F
Broken: C-F in O=NC(CF)CCF 471, H-H in [H][H] 435
Formed: C-H in CCC(CF)N=O 426, F-H in F 570
ΔH = 906 - 996 = -90 kJ/mol

O=C(O)c1cccc([N+](=O)[O-])n1 + S -> O=[N+]([O-])c1cccc(S)n1 + O=CO
Broken: C-C in O=C(O)c1cccc([N+](=O)[O-])n1 428, S-H in S 380
Formed: C-S in O=[N+]([O-])c1cccc(S)n1 361, C-H in O=CO 412
ΔH = 808 - 773 = 35 kJ/mol

CC(=O)C1CCN(N(C)C)C(=O)C1 + N -> CN + CN(C)N1CCC(C=O)CC1=O
Broken: C-C in CC(=O)C1CCN(N(C)C)C(=O)C1 355, N-H in N 449
Formed: C-N in CN 352, C-H in CN(C)N1CCC(C=O)CC1=O 375
ΔH = 804 - 727 = 77 kJ/mol